**Calculated isomers (isolated molecules, 298.15 K)**

C9H22N4O2Si (±1.1 kJ/mol)

isomer: enthalpy above the lowest of these (kJ/mol)
C[Si](C)(C[N+](=O)[O-])[C@H]1[C@@H](N)CCCN1CN: 0.0
C[Si](C)(C[N+](=O)[O-])[C@H]1[C@H](N)CCCN1CN: 1.3

C5H12N2O (±0.8 kJ/mol)

CN(C)C/C=N/CO: 0.0
CN(C)C/C=N\CO: 5.2

C5H6N2O (±1.5 kJ/mol)

Nc1ccnc(O)c1: 0.0
Nc1ccncc1O: 42.0
C=CCC(=O)C=[N+]=[N-]: 251.4

C8H8O4 (±0.9 kJ/mol)

C#C/C=C/C(=O)OCOC(C)=O: 0.0
C#C/C=C\C(=O)OCOC(C)=O: 9.2